Calculated conformers (isolated molecules, atoms numbered as in the SMILES, hydrogens last, machine-learned potential, ±0.1 kcal/mol)

NN[C@H]1CC[C@@H]2CCO[C@@H]2C1

| conformer | shape | energy above the lowest (kcal/mol) |
| --- | --- | --- |
| 1 | H12-N1-N2-C3 -29°; N1-N2-C3-C4 166°; N2 on C3 equatorial; C7 on C6 equatorial; O9 on C10 axial | 0.00 |
| 2 | H12-N1-N2-C3 -31°; N1-N2-C3-C4 63°; N2 on C3 equatorial; C7 on C6 equatorial; O9 on C10 axial | 1.05 |
| 3 | H12-N1-N2-C3 150°; N1-N2-C3-C4 -69°; N2 on C3 equatorial; C7 on C6 equatorial; O9 on C10 axial | 1.45 |
| 4 | H12-N1-N2-C3 -88°; N1-N2-C3-C4 72°; N2 on C3 axial; C7 on C6 axial; O9 on C10 equatorial | 1.86 |
| 5 | H12-N1-N2-C3 -32°; N1-N2-C3-C4 -67°; N2 on C3 equatorial; C7 on C6 equatorial; O9 on C10 axial | 1.86 |

NN[C@H]1CC[C@H]2CNCCCC[C@@H]21

| conformer | shape | energy above the lowest (kcal/mol) |
| --- | --- | --- |
| 1 | H14-N1-N2-C3 -89°; N1-N2-C3-C4 -69° | 0.00 |
| 2 | H14-N1-N2-C3 83°; N1-N2-C3-C4 173° | 0.15 |
| 3 | H14-N1-N2-C3 -84°; N1-N2-C3-C4 64° | 0.36 |
| 4 | H14-N1-N2-C3 32°; N1-N2-C3-C4 73° | 0.97 |
| 5 | H14-N1-N2-C3 -31°; N1-N2-C3-C4 -71° | 0.99 |

NN[C@H]1CC[C@@H]2CNCCCC[C@@H]21

| conformer | shape | energy above the lowest (kcal/mol) |
| --- | --- | --- |
| 1 | H14-N1-N2-C3 -31°; N1-N2-C3-C4 -66° | 0.00 |
| 2 | H14-N1-N2-C3 -30°; N1-N2-C3-C4 64° | 0.29 |
| 3 | H14-N1-N2-C3 149°; N1-N2-C3-C4 -68° | 0.29 |
| 4 | H14-N1-N2-C3 -85°; N1-N2-C3-C4 174° | 0.46 |
| 5 | H14-N1-N2-C3 86°; N1-N2-C3-C4 58° | 0.72 |

NN[C@H]1CC[C@H]2CO[C@H]2COC1

| conformer | shape | energy above the lowest (kcal/mol) |
| --- | --- | --- |
| 1 | H13-N1-N2-C3 152°; N1-N2-C3-C4 160° | 0.00 |
| 2 | H13-N1-N2-C3 30°; N1-N2-C3-C4 70° | 0.40 |
| 3 | H13-N1-N2-C3 -149°; N1-N2-C3-C4 171° | 0.52 |
| 4 | H13-N1-N2-C3 -152°; N1-N2-C3-C4 70° | 0.97 |
| 5 | H13-N1-N2-C3 32°; N1-N2-C3-C4 -59° | 1.51 |